## Calculated conformers (isolated molecules, atoms numbered as in the SMILES, hydrogens last, ±0.1 kcal/mol)

### CS[C@H]1CC[C@H](C=O)C1

conformer,shape,energy above the lowest (kcal/mol)
1,C1-S2-C3-C4 70°; C5-C6-C7-O8 -111°,0.00
2,C1-S2-C3-C4 176°; C5-C6-C7-O8 -118°,0.40
3,C1-S2-C3-C4 174°; C5-C6-C7-O8 -5°,0.45
4,C1-S2-C3-C4 69°; C5-C6-C7-O8 -119°,0.84
5,C1-S2-C3-C4 70°; C5-C6-C7-O8 126°,0.97

### CS[C@H]1CC[C@H](Cc2ccccc2)C1

conformer,shape,energy above the lowest (kcal/mol)
1,C1-S2-C3-C4 171°; C5-C6-C7-C8 64°; C6-C7-C8-C9 75°,0.00
2,C1-S2-C3-C4 172°; C5-C6-C7-C8 65°; C6-C7-C8-C9 -100°,0.04
3,C1-S2-C3-C4 -180°; C5-C6-C7-C8 179°; C6-C7-C8-C9 -75°,0.35
4,C1-S2-C3-C4 61°; C5-C6-C7-C8 64°; C6-C7-C8-C9 -102°,0.37
5,C1-S2-C3-C4 63°; C5-C6-C7-C8 64°; C6-C7-C8-C9 -99°,0.43

### CS[C@H]1CC[C@@H](Cc2ccccc2)C1

conformer,shape,energy above the lowest (kcal/mol)
1,C1-S2-C3-C4 72°; C5-C6-C7-C8 -64°; C6-C7-C8-C9 101°,0.00
2,C1-S2-C3-C4 71°; C5-C6-C7-C8 178°; C6-C7-C8-C9 -104°,0.03
3,C1-S2-C3-C4 178°; C5-C6-C7-C8 -179°; C6-C7-C8-C9 -99°,0.19
4,C1-S2-C3-C4 177°; C5-C6-C7-C8 -64°; C6-C7-C8-C9 -79°,0.37
5,C1-S2-C3-C4 69°; C5-C6-C7-C8 -61°; C6-C7-C8-C9 -78°,0.39

### CS[C@H]1CC[C@@H](Cl)C1

conformer,shape,energy above the lowest (kcal/mol)
1,C1-S2-C3-C4 -64°,0.00
2,C1-S2-C3-C4 177°,0.43
3,C1-S2-C3-C4 174°,0.61
4,C1-S2-C3-C4 65°,0.63
5,C1-S2-C3-C4 -56°,0.79

### CS[C@H]1CC[C@H](F)C1

conformer,shape,energy above the lowest (kcal/mol)
1,C1-S2-C3-C4 174°,0.00
2,C1-S2-C3-C4 -56°,0.63
3,C1-S2-C3-C4 64°,1.74
4,C1-S2-C3-C4 -67°,2.06

### CS[C@H]1CC[C@@H](F)C1

conformer,shape,energy above the lowest (kcal/mol)
1,C1-S2-C3-C4 -63°,0.00
2,C1-S2-C3-C4 65°,0.16
3,C1-S2-C3-C4 65°,1.55
4,C1-S2-C3-C4 -57°,1.86